# Reaction thermochemistry, computed (isolated molecules, 298.15 K, machine-learned potential, ±0.8 kcal/mol)

| reaction | heat of reaction (kcal/mol) | Gibbs energy of reaction (kcal/mol) |
| --- | --- | --- |
| C=CCNC=Cc1ccc(N)cc1 + ClCl → C=CCNC=Cc1ccc(N)cc1Cl + Cl | -30.0 | -30.0 |
| C=CCNC=Cc1ccc(N)cc1 + Br → C=CCNCC(Br)c1ccc(N)cc1 | -10.6 | -0.2 |